**Computed bonds broken and formed (gas phase, 298.15 K, bond dissociation enthalpies in kcal/mol, ±0.6 kcal/mol)**

CSC(N)(C#N)C[N+](=O)[O-] + S (hydrogen sulfide) -> CSC(N)(C#N)CS + O=[NH+][O-]: ΔH 3.2 kcal/mol
  broken: C-N in CSC(N)(C#N)C[N+](=O)[O-] 58.3, S-H in S (hydrogen sulfide) 90.9
  formed: C-S in CSC(N)(C#N)CS 75.6, N-H in O=[NH+][O-] 70.4

Cc1ccc(CC(N)(C#N)c2ccccc2)cc1 + ClCl (chlorine) -> N#CC(N)(Cc1ccc(Cl)cc1)c1ccccc1 + CCl (chloromethane): ΔH -19.4 kcal/mol
  broken: C-C in Cc1ccc(CC(N)(C#N)c2ccccc2)cc1 103.5, Cl-Cl in ClCl (chlorine) 57.8
  formed: C-Cl in N#CC(N)(Cc1ccc(Cl)cc1)c1ccccc1 97.1, C-Cl in CCl (chloromethane) 83.6

N#CC(N)(Br)CC(F)(F)F + O (water) -> OCC(F)(F)F + N#CC(N)Br: ΔH 12.5 kcal/mol
  broken: C-C in N#CC(N)(Br)CC(F)(F)F 75.8, O-H in O (water) 118.6
  formed: C-O in OCC(F)(F)F 95.1, C-H in N#CC(N)Br 86.8

N#CC(N)(C#N)Cc1ccccc1 + ClCl (chlorine) -> Cl (hydrogen chloride) + N#CC(N)(C#N)C(Cl)c1ccccc1: ΔH -25.6 kcal/mol
  broken: H-C in N#CC(N)(C#N)Cc1ccccc1 93.0, Cl-Cl in ClCl (chlorine) 57.8
  formed: H-Cl in Cl (hydrogen chloride) 103.0, C-Cl in N#CC(N)(C#N)C(Cl)c1ccccc1 73.4